Reaction energies (calculated, gas phase, 298.15 K, machine-learned potential, ±0.03 eV)

reaction: ΔH (eV); Gibbs energy of reaction (eV)
CN=C(COC(F)(F)F)C1CO1 + C ⇌ CCOC(F)(F)F + CN=CC1CO1: 0.031; -0.091
C[Si](C)(C)c1coc(C#N)n1 + O ⇌ C[Si](C)(C)c1coc(C(N)=O)n1: -0.999; -0.513
CS(=O)(=O)c1ncccc1-c1ccc(F)cc1 + O[N+](=O)[O-] ⇌ CS(=O)(=O)c1ncccc1-c1ccc(F)c([N+](=O)[O-])c1 + O: -1.013; -0.942
CC(=O)S(C)(=O)=O + ClCl ⇌ CC(=O)S(=O)(=O)CCl + Cl: -0.922; -0.892
C=CC(C=O)OC(C)=O + O ⇌ C=CC(OC(C)=O)C(O)O: -0.402; 0.105
O=C(O)N1CCC(C2CC2)CC1=O + [H][H] ⇌ CCCC1CCN(C(=O)O)C(=O)C1: -1.540; -1.209
O=Cc1cc(C2CC2)n[nH]1 + C ⇌ C=O + Cc1cc(C2CC2)n[nH]1: 0.539; 0.449